# Calculated enthalpies of homolysis of O=[N+]([O-])c1cccc(OCBr)c1 (isolated molecules, 298.15 K, machine-learned potential, ±0.5 kcal/mol)

| bond | radicals formed | enthalpy of homolysis (kcal/mol) |
| --- | --- | --- |
| C-H | O=[N+]([O-])c1[c]ccc(OCBr)c1 + [H] | 116.5 |
| C-H | O=[N+]([O-])c1[c]c(OCBr)ccc1 + [H] | 115.7 |
| C-H | O=[N+]([O-])c1c[c]cc(OCBr)c1 + [H] | 113.8 |
| C-H | O=[N+]([O-])c1cc[c]c(OCBr)c1 + [H] | 113.7 |
| C-O | O=[N+]([O-])c1c[c]ccc1 + [O]CBr | 100.3 |
| C-H | O=[N+]([O-])c1cccc(O[CH]Br)c1 + [H] | 97.7 |
| C-N | O=[N+][O-] + BrCOc1c[c]ccc1 | 73.1 |
| C-O | [O]c1cccc([N+](=O)[O-])c1 + [CH2]Br | 68.6 |
| C-Br | [CH2]Oc1cccc([N+](=O)[O-])c1 + [Br] | 68.2 |